Effects of one substituent, calculated (isolated molecules, 298.15 K, machine-learned potential, ±2 kJ/mol)

**Bond dissociation enthalpy**

| substituent | molecule | product | bond dissociation enthalpy (kJ/mol) |
| --- | --- | --- | --- |
| dimethylamino | CN(C)c1ccnc(C(F)(F)F)c1 | CN(C)c1[c]cnc(C(F)(F)F)c1 + [H] | 472 |
| vinyl | C=Cc1ccnc(C(F)(F)F)c1 | C=Cc1[c]cnc(C(F)(F)F)c1 + [H] | 475 |
| acetyl | CC(=O)c1ccnc(C(F)(F)F)c1 | CC(=O)c1[c]cnc(C(F)(F)F)c1 + [H] | 475 |
| phenyl | FC(F)(F)c1cc(-c2ccccc2)ccn1 | FC(F)(F)c1cc(-c2ccccc2)[c]cn1 + [H] | 476 |
| ethyl | CCc1ccnc(C(F)(F)F)c1 | CCc1[c]cnc(C(F)(F)F)c1 + [H] | 476 |
| H | 2-trifluoromethylpyridine (FC(F)(F)c1ccccn1) | FC(F)(F)c1cc[c]cn1 + [H] | 476 |
| methoxy | COc1ccnc(C(F)(F)F)c1 | COc1[c]cnc(C(F)(F)F)c1 + [H] | 477 |
| acetoxy | CC(=O)Oc1ccnc(C(F)(F)F)c1 | CC(=O)Oc1[c]cnc(C(F)(F)F)c1 + [H] | 478 |
| hydroxy | Oc1ccnc(C(F)(F)F)c1 | Oc1[c]cnc(C(F)(F)F)c1 + [H] | 480 |
| methoxycarbonyl | COC(=O)c1ccnc(C(F)(F)F)c1 | COC(=O)c1[c]cnc(C(F)(F)F)c1 + [H] | 482 |
| carboxy | O=C(O)c1ccnc(C(F)(F)F)c1 | O=C(O)c1[c]cnc(C(F)(F)F)c1 + [H] | 482 |
| fluoro | Fc1ccnc(C(F)(F)F)c1 | Fc1[c]cnc(C(F)(F)F)c1 + [H] | 487 |

| substituent | molecule | product | bond dissociation enthalpy (kJ/mol) |
| --- | --- | --- | --- |
| dimethylamino | CN(C)c1cccnc1C#N | CN(C)c1[c]ccnc1C#N + [H] | 469 |
| ethyl | CCc1cccnc1C#N | CCc1[c]ccnc1C#N + [H] | 471 |
| amino | N#Cc1ncccc1N | N#Cc1ncc[c]c1N + [H] | 474 |
| methylthio | CSc1cccnc1C#N | CSc1[c]ccnc1C#N + [H] | 475 |
| ethynyl | C#Cc1cccnc1C#N | C#Cc1[c]ccnc1C#N + [H] | 478 |
| trifluoromethyl | N#Cc1ncccc1C(F)(F)F | N#Cc1ncc[c]c1C(F)(F)F + [H] | 479 |
| methoxycarbonyl | COC(=O)c1cccnc1C#N | COC(=O)c1[c]ccnc1C#N + [H] | 481 |
| acetoxy | CC(=O)Oc1cccnc1C#N | CC(=O)Oc1[c]ccnc1C#N + [H] | 481 |
| formyl | N#Cc1ncccc1C=O | N#Cc1ncc[c]c1C=O + [H] | 482 |
| methylsulfonyl | CS(=O)(=O)c1cccnc1C#N | CS(=O)(=O)c1[c]ccnc1C#N + [H] | 483 |
| fluoro | N#Cc1ncccc1F | N#Cc1ncc[c]c1F + [H] | 483 |
| nitro | N#Cc1ncccc1[N+](=O)[O-] | N#Cc1ncc[c]c1[N+](=O)[O-] + [H] | 485 |

**Deprotonation enthalpy**

| substituent | molecule | product | deprotonation enthalpy (kJ/mol) |
| --- | --- | --- | --- |
| methylsulfonyl | CS(=O)(=O)COC(=O)CCN | CS(=O)(=O)COC(=O)[CH-]CN | 1473 |
| hydroxymethyl | NCCC(=O)OCCO | NC[CH-]C(=O)OCCO | 1501 |
| hydroxy | NCCC(=O)OCO | NC[CH-]C(=O)OCO | 1502 |
| trifluoromethyl | NCCC(=O)OCC(F)(F)F | NC[CH-]C(=O)OCC(F)(F)F | 1505 |
| acetyl | CC(=O)COC(=O)CCN | CC(=O)COC(=O)[CH-]CN | 1507 |
| mercapto | NCCC(=O)OCS | NC[CH-]C(=O)OCS | 1515 |
| amino | NCCC(=O)OCN | NC[CH-]C(=O)OCN | 1523 |
| benzyl | NCCC(=O)OCCc1ccccc1 | NC[CH-]C(=O)OCCc1ccccc1 | 1529 |
| vinyl | C=CCOC(=O)CCN | C=CCOC(=O)[CH-]CN | 1531 |
| tert-butyl | CC(C)(C)COC(=O)CCN | CC(C)(C)COC(=O)[CH-]CN | 1535 |
| isopropyl | CC(C)COC(=O)CCN | CC(C)COC(=O)[CH-]CN | 1539 |
| cyclopropyl | NCCC(=O)OCC1CC1 | NC[CH-]C(=O)OCC1CC1 | 1542 |